Conformers (computed, isolated molecules, atoms numbered as in the SMILES, hydrogens last, ±0.1 kcal/mol):

COC(=O)[C@@H]1CNC[C@H](OC)[C@@H]1OC

conformer	shape	ΔE (kcal/mol)
1	C1-O2-C3-O4 2°; O2-C3-C5-C6 173°; C8-C9-O10-C11 75°; C9-C12-O13-C14 95°; C3 on C5 equatorial; O10 on C9 equatorial; O13 on C12 axial	0.00
2	C1-O2-C3-O4 -5°; O2-C3-C5-C6 0°; C8-C9-O10-C11 160°; C9-C12-O13-C14 177°; C3 on C5 axial; O10 on C9 axial; O13 on C12 equatorial	0.50
3	C1-O2-C3-O4 2°; O2-C3-C5-C6 174°; C8-C9-O10-C11 162°; C9-C12-O13-C14 91°; C3 on C5 equatorial; O10 on C9 equatorial; O13 on C12 axial	0.96
4	C1-O2-C3-O4 -1°; O2-C3-C5-C6 -16°; C8-C9-O10-C11 72°; C9-C12-O13-C14 98°; C3 on C5 equatorial; O10 on C9 equatorial; O13 on C12 axial	1.14
5	C1-O2-C3-O4 6°; O2-C3-C5-C6 -171°; C8-C9-O10-C11 84°; C9-C12-O13-C14 170°; C3 on C5 axial; O10 on C9 axial; O13 on C12 equatorial	1.36

COC(=O)[C@@H]1CNC[C@H](OC)[C@H]1OC

conformer	shape	ΔE (kcal/mol)
1	C1-O2-C3-O4 5°; O2-C3-C5-C6 -180°; C8-C9-O10-C11 70°; C9-C12-O13-C14 -83°; C3 on C5 axial; O10 on C9 axial; O13 on C12 axial	0.00
2	C1-O2-C3-O4 0°; O2-C3-C5-C6 -94°; C8-C9-O10-C11 139°; C9-C12-O13-C14 -107°; C3 on C5 equatorial; O10 on C9 equatorial; O13 on C12 equatorial	0.05
3	C1-O2-C3-O4 -1°; O2-C3-C5-C6 83°; C8-C9-O10-C11 80°; C9-C12-O13-C14 -98°; C3 on C5 equatorial; O10 on C9 equatorial; O13 on C12 equatorial	0.93
4	C1-O2-C3-O4 -1°; O2-C3-C5-C6 85°; C8-C9-O10-C11 138°; C9-C12-O13-C14 -103°; C3 on C5 equatorial; O10 on C9 equatorial; O13 on C12 equatorial	1.08
5	C1-O2-C3-O4 -4°; O2-C3-C5-C6 0°; C8-C9-O10-C11 75°; C9-C12-O13-C14 -85°; C3 on C5 axial; O10 on C9 axial; O13 on C12 axial	1.21

CSc1cnoc1CN[C@@H]1CC[C@@H]2CC[C@@H](S(C)(=O)=O)CC[C@@H]21

conformer	shape	ΔE (kcal/mol)
1	C1-S2-C3-C4 40°; O6-C7-C8-N9 115°; C7-C8-N9-C10 -85°; C8-N9-C10-C11 -166°; C15-C16-S17-C18 60°	0.00
2	C1-S2-C3-C4 150°; O6-C7-C8-N9 121°; C7-C8-N9-C10 -84°; C8-N9-C10-C11 -166°; C15-C16-S17-C18 60°	1.03
3	C1-S2-C3-C4 47°; O6-C7-C8-N9 102°; C7-C8-N9-C10 -63°; C8-N9-C10-C11 -153°; C15-C16-S17-C18 -59°	1.18
4	C1-S2-C3-C4 -80°; O6-C7-C8-N9 -65°; C7-C8-N9-C10 -74°; C8-N9-C10-C11 -157°; C15-C16-S17-C18 70°	1.22
5	C1-S2-C3-C4 -84°; O6-C7-C8-N9 -106°; C7-C8-N9-C10 54°; C8-N9-C10-C11 -175°; C15-C16-S17-C18 -65°	1.73